## Enthalpies of homolysis (calculated, gas phase, 298.15 K, from a machine-learned potential, ±0.5 kcal/mol)

### COP(OC)OCc1ccco1

bond: radicals formed, enthalpy of homolysis (kcal/mol)
C-O: COP([O])OC + [CH2]c1ccco1, 42.3
C-O: methyl radical ([CH3]) + COP([O])OCc1ccco1, 58.4
C-H: COP(OC)O[CH]c1ccco1 + hydrogen atom ([H]), 84.2
O-P: methoxy radical (C[O]) + CO[P]OCc1ccco1, 96.0
O-P: CO[P]OC + [O]Cc1ccco1, 96.5
C-H: [CH2]OP(OC)OCc1ccco1 + hydrogen atom ([H]), 98.5
C-C: [CH2]OP(OC)OC + [c]1ccco1, 109.4
C-H: COP(OC)OCc1cc[c]o1 + hydrogen atom ([H]), 119.7
C-H: COP(OC)OCc1c[c]co1 + hydrogen atom ([H]), 120.0
C-H: COP(OC)OCc1[c]cco1 + hydrogen atom ([H]), 120.1

### C#CCOS(=O)(=O)O

C-O: C#C[CH2] + [O]S(=O)(=O)O, 74.5
O-S: C#CC[O] + O=[S](=O)O, 83.5
C-H: C#C[CH]OS(=O)(=O)O + hydrogen atom ([H]), 89.2
O-S: C#CCO[S](=O)=O + hydroxyl radical ([OH]), 92.5
O-H: C#CCOS([O])(=O)=O + hydrogen atom ([H]), 109.3
C-C: [C]#C + [CH2]OS(=O)(=O)O, 122.3
C-H: [C]#CCOS(=O)(=O)O + hydrogen atom ([H]), 133.4

### C=CCCOS(=O)(=O)O

C-C: allyl radical ([CH2]C=C) + [CH2]OS(=O)(=O)O, 77.8
O-S: C=CCC[O] + O=[S](=O)O, 85.2
C-H: C=C[CH]COS(=O)(=O)O + hydrogen atom ([H]), 87.3
C-O: [CH2]CC=C + [O]S(=O)(=O)O, 91.3
O-S: C=CCCO[S](=O)=O + hydroxyl radical ([OH]), 92.5
C-H: C=CC[CH]OS(=O)(=O)O + hydrogen atom ([H]), 100.6
C-C: vinyl radical ([CH]=C) + [CH2]COS(=O)(=O)O, 101.6
C-H: C=[C]CCOS(=O)(=O)O + hydrogen atom ([H]), 108.4
O-H: C=CCCOS([O])(=O)=O + hydrogen atom ([H]), 109.1
C-H: [CH]=CCCOS(=O)(=O)O + hydrogen atom ([H]), 111.4

### C=CCOS(=O)(=O)O

C-O: allyl radical ([CH2]C=C) + [O]S(=O)(=O)O, 75.3
O-S: C=CC[O] + O=[S](=O)O, 85.1
C-H: C=C[CH]OS(=O)(=O)O + hydrogen atom ([H]), 85.5
O-S: C=CCO[S](=O)=O + hydroxyl radical ([OH]), 92.8
C-C: vinyl radical ([CH]=C) + [CH2]OS(=O)(=O)O, 102.2
O-H: C=CCOS([O])(=O)=O + hydrogen atom ([H]), 109.2
C-H: C=[C]COS(=O)(=O)O + hydrogen atom ([H]), 110.1
C-H: [CH]=CCOS(=O)(=O)O + hydrogen atom ([H]), 112.1

### CC#CCOS(=O)(=O)O

C-O: [CH2]C#CC + [O]S(=O)(=O)O, 76.7
O-S: CC#CC[O] + O=[S](=O)O, 85.3
C-H: CC#C[CH]OS(=O)(=O)O + hydrogen atom ([H]), 90.2
C-H: [CH2]C#CCOS(=O)(=O)O + hydrogen atom ([H]), 92.2
O-S: CC#CCO[S](=O)=O + hydroxyl radical ([OH]), 93.5
O-H: CC#CCOS([O])(=O)=O + hydrogen atom ([H]), 110.3
C-C: [C]#CC + [CH2]OS(=O)(=O)O, 124.2
C-C: methyl radical ([CH3]) + [C]#CCOS(=O)(=O)O, 128.1

### CC(=O)CCOS(=O)(=O)O

C-C: acetyl radical (C[C]=O) + [CH2]COS(=O)(=O)O, 87.8
C-C: methyl radical ([CH3]) + O=[C]CCOS(=O)(=O)O, 88.4
O-S: CC(=O)CC[O] + O=[S](=O)O, 88.5
C-C: [CH2]C(C)=O + [CH2]OS(=O)(=O)O, 89.9
C-O: [CH2]CC(C)=O + [O]S(=O)(=O)O, 93.9
C-H: CC(=O)[CH]COS(=O)(=O)O + hydrogen atom ([H]), 95.1
O-S: CC(=O)CCO[S](=O)=O + hydroxyl radical ([OH]), 96.4
C-H: [CH2]C(=O)CCOS(=O)(=O)O + hydrogen atom ([H]), 96.5
C-H: CC(=O)C[CH]OS(=O)(=O)O + hydrogen atom ([H]), 98.5
O-H: CC(=O)CCOS([O])(=O)=O + hydrogen atom ([H]), 112.6

### CC(=O)COS(=O)(=O)O

C-O: [CH2]C(C)=O + [O]S(=O)(=O)O, 86.4
O-S: CC(=O)C[O] + O=[S](=O)O, 87.1
C-C: acetyl radical (C[C]=O) + [CH2]OS(=O)(=O)O, 87.4
C-C: methyl radical ([CH3]) + O=[C]COS(=O)(=O)O, 89.4
C-H: CC(=O)[CH]OS(=O)(=O)O + hydrogen atom ([H]), 90.5
O-S: CC(=O)CO[S](=O)=O + hydroxyl radical ([OH]), 96.3
C-H: [CH2]C(=O)COS(=O)(=O)O + hydrogen atom ([H]), 96.7
O-H: CC(=O)COS([O])(=O)=O + hydrogen atom ([H]), 115.2

### CC(C)(C)COS(=O)(=O)O

O-S: CC(C)(C)C[O] + O=[S](=O)O, 84.8
C-C: methyl radical ([CH3]) + C[C](C)COS(=O)(=O)O, 87.8
C-C: tert-butyl radical (C[C](C)C) + [CH2]OS(=O)(=O)O, 90.7
C-O: [CH2]C(C)(C)C + [O]S(=O)(=O)O, 92.5
O-S: CC(C)(C)CO[S](=O)=O + hydroxyl radical ([OH]), 93.3
C-H: CC(C)(C)[CH]OS(=O)(=O)O + hydrogen atom ([H]), 100.6
C-H: [CH2]C(C)(C)COS(=O)(=O)O + hydrogen atom ([H]), 102.6
O-H: CC(C)(C)COS([O])(=O)=O + hydrogen atom ([H]), 108.7